**Deprotonation enthalpies (computed, isolated molecules, 298.15 K, machine-learned potential, ±0.5 kcal/mol)**

**CC1CC(=O)N(CN)C1**

{"ion_formed": "CC1[CH-]C(=O)N(CN)C1", "atom": "C", "deprotonation_enthalpy_kcal_per_mol": 370.5}
{"ion_formed": "CC1CC(=O)N(C[NH-])C1", "atom": "N", "deprotonation_enthalpy_kcal_per_mol": 382.7}

**CC1CC(=O)N(O)C1**

{"ion_formed": "CC1CC(=O)N([O-])C1", "atom": "O", "deprotonation_enthalpy_kcal_per_mol": 357.0}
{"ion_formed": "CC1[CH-]C(=O)N(O)C1", "atom": "C", "deprotonation_enthalpy_kcal_per_mol": 362.9}

**CC1CNC(=O)C1**

{"ion_formed": "CC1C[N-]C(=O)C1", "atom": "N", "deprotonation_enthalpy_kcal_per_mol": 362.5}
{"ion_formed": "CC1[CH-]C(=O)NC1", "atom": "C", "deprotonation_enthalpy_kcal_per_mol": 375.1}

**CCC1CC(=O)N(C)C1**

{"ion_formed": "CCC1[CH-]C(=O)N(C)C1", "atom": "C", "deprotonation_enthalpy_kcal_per_mol": 375.0}

**CCC1CC(=O)N(F)C1**

{"ion_formed": "CCC1[CH-]C(=O)N(F)C1", "atom": "C", "deprotonation_enthalpy_kcal_per_mol": 360.0}

**CCC1CC(=O)N(O)C1**

{"ion_formed": "CCC1CC(=O)N([O-])C1", "atom": "O", "deprotonation_enthalpy_kcal_per_mol": 356.7}
{"ion_formed": "CCC1[CH-]C(=O)N(O)C1", "atom": "C", "deprotonation_enthalpy_kcal_per_mol": 362.5}